**Conformers of OB(O)[C@H]1NC[C@H]2CC[C@@H](CSc3ccccc3)CN[C@H]21, calculated (gas phase, atoms numbered as in the SMILES, hydrogens last, machine-learned potential, ±0.1 kcal/mol)**

conformer	shape	energy above the lowest (kcal/mol)
1	H22-O1-B2-O3 178°; O1-B2-O3-H23 -168°; O1-B2-C4-N5 41°; C9-C10-C11-S12 -69°; C10-C11-S12-C13 -62°; hydrogen bond O3-H···N20 1.91 Å	0.00
2	H22-O1-B2-O3 -1°; O1-B2-O3-H23 -5°; O1-B2-C4-N5 -34°; C9-C10-C11-S12 -171°; C10-C11-S12-C13 60°	3.74
3	H22-O1-B2-O3 -5°; O1-B2-O3-H23 -1°; O1-B2-C4-N5 144°; C9-C10-C11-S12 -170°; C10-C11-S12-C13 62°	3.74
4	H22-O1-B2-O3 0°; O1-B2-O3-H23 175°; O1-B2-C4-N5 -45°; C9-C10-C11-S12 -62°; C10-C11-S12-C13 170°	4.93
5	H22-O1-B2-O3 -7°; O1-B2-O3-H23 3°; O1-B2-C4-N5 153°; C9-C10-C11-S12 -99°; C10-C11-S12-C13 60°	6.75